Conformers of CC(=O)N[C@H](CC[C@@H]1CN[C@H](S(N)(=O)=O)C1)c1ncn[nH]1 (calculated, isolated molecules, atoms numbered as in the SMILES, hydrogens last, machine-learned potential, ±0.1 kcal/mol)

conformer: shape | energy above the lowest (kcal/mol)
- 1: C1-C2-N4-C5 -174°; C2-N4-C5-C6 61°; N4-C5-C6-C7 71°; C5-C6-C7-C8 -153°; C6-C7-C8-C9 -171°; hydrogen bond N21-H···O3 1.94 Å | 0.00
- 2: C1-C2-N4-C5 -172°; C2-N4-C5-C6 -95°; N4-C5-C6-C7 66°; C5-C6-C7-C8 162°; C6-C7-C8-C9 51°; hydrogen bond N21-H···O15 2.02 Å | 1.71
- 3: C1-C2-N4-C5 179°; C2-N4-C5-C6 -162°; N4-C5-C6-C7 65°; C5-C6-C7-C8 179°; C6-C7-C8-C9 -63°; hydrogen bond N21-H···O3 2.09 Å | 2.09
- 4: C1-C2-N4-C5 -172°; C2-N4-C5-C6 62°; N4-C5-C6-C7 171°; C5-C6-C7-C8 -74°; C6-C7-C8-C9 75°; hydrogen bond N21-H···O3 1.95 Å | 2.15
- 5: C1-C2-N4-C5 -177°; C2-N4-C5-C6 60°; N4-C5-C6-C7 53°; C5-C6-C7-C8 58°; C6-C7-C8-C9 175°; hydrogen bond N21-H···O3 2.03 Å | 3.94